Conformers (calculated, gas phase, atoms numbered as in the SMILES, hydrogens last, ±0.004 eV):

C#CC/C(O)=C\c1ccc(C(F)(F)F)cc1:

conformer: shape | ΔE (eV)
1: C2-C3-C4-O5 -81°; C3-C4-O5-H20 176°; C4-C6-C7-C8 144°; C9-C10-C11-F12 -66° | 0.000
2: C2-C3-C4-O5 -80°; C3-C4-O5-H20 176°; C4-C6-C7-C8 -39°; C9-C10-C11-F12 -164° | 0.000
3: C2-C3-C4-O5 -57°; C3-C4-O5-H20 25°; C4-C6-C7-C8 -49°; C9-C10-C11-F12 -98° | 0.031
4: C2-C3-C4-O5 -57°; C3-C4-O5-H20 25°; C4-C6-C7-C8 135°; C9-C10-C11-F12 126° | 0.031
5: C2-C3-C4-O5 -59°; C3-C4-O5-H20 179°; C4-C6-C7-C8 49°; C9-C10-C11-F12 -125° | 0.077

C1CS[C@H]2CNCO[C@@H]2C1:

1: C5 on C4 equatorial; O8 on C9 equatorial; S3 on C4 equatorial; C10 on C9 equatorial | 0.000
2: C5 on C4 equatorial; O8 on C9 equatorial; S3 on C4 equatorial; C10 on C9 equatorial | 0.150
3: differs in other angles | 0.217
4: differs in other angles | 0.290

CC(C)(C)/C=C/Cc1ccccc1:

1: C1-C2-C5-C6 -119°; C5-C6-C7-C8 -117°; C6-C7-C8-C9 61° | 0.000
2: C1-C2-C5-C6 -121°; C5-C6-C7-C8 0°; C6-C7-C8-C9 -89° | 0.000
3: C1-C2-C5-C6 -123°; C5-C6-C7-C8 -120°; C6-C7-C8-C9 -120° | 0.001
4: C1-C2-C5-C6 -1°; C5-C6-C7-C8 -120°; C6-C7-C8-C9 -108° | 0.002

N[C@H]1CC[C@H]2[C@@H](CNC[C@H]2C(=O)N[C@@H]2Cc3cn[nH]c3C2)S1:

1: H23-N1-C2-C3 -63°; C9-C10-C11-O12 56°; C10-C11-N13-C14 -179°; C11-N13-C14-C15 -165°; N1 on C2 equatorial; C10 on C5 equatorial; C7 on C6 equatorial; C4 on C5 equatorial; S22 on C6 equatorial; C11 on C10 axial | 0.000
2: H23-N1-C2-C3 -63°; C9-C10-C11-O12 56°; C10-C11-N13-C14 176°; C11-N13-C14-C15 -86°; N1 on C2 equatorial; C10 on C5 equatorial; C7 on C6 equatorial; C4 on C5 equatorial; S22 on C6 equatorial; C11 on C10 axial | 0.029
3: H23-N1-C2-C3 174°; C9-C10-C11-O12 42°; C10-C11-N13-C14 -172°; C11-N13-C14-C15 -178°; N1 on C2 equatorial; C10 on C5 equatorial; C7 on C6 equatorial; C4 on C5 equatorial; S22 on C6 equatorial; C11 on C10 axial; hydrogen bond N8-H···O12 2.26 Å | 0.095
4: H23-N1-C2-C3 175°; C9-C10-C11-O12 53°; C10-C11-N13-C14 -175°; C11-N13-C14-C15 61°; N1 on C2 equatorial; C10 on C5 equatorial; C7 on C6 equatorial; C4 on C5 equatorial; S22 on C6 equatorial; C11 on C10 axial | 0.145
5: H23-N1-C2-C3 -62°; C9-C10-C11-O12 -115°; C10-C11-N13-C14 -172°; C11-N13-C14-C15 -172°; N1 on C2 equatorial; C10 on C5 equatorial; C7 on C6 equatorial; C4 on C5 equatorial; S22 on C6 equatorial; C11 on C10 axial | 0.180

N[C@H]1CC[C@H]2[C@@H](CNC[C@@H]2C(=O)N[C@@H]2Cc3cn[nH]c3C2)S1:

1: H23-N1-C2-C3 54°; C9-C10-C11-O12 -67°; C10-C11-N13-C14 -179°; C11-N13-C14-C15 -165°; N1 on C2 equatorial; C10 on C5 equatorial; C7 on C6 equatorial; C4 on C5 equatorial; S22 on C6 equatorial; C11 on C10 equatorial | 0.000
2: H23-N1-C2-C3 -51°; C9-C10-C11-O12 100°; C10-C11-N13-C14 -170°; C11-N13-C14-C15 180°; N1 on C2 equatorial; C10 on C5 equatorial; C7 on C6 equatorial; C4 on C5 equatorial; S22 on C6 equatorial; C11 on C10 equatorial | 0.014
3: H23-N1-C2-C3 55°; C9-C10-C11-O12 -64°; C10-C11-N13-C14 -179°; C11-N13-C14-C15 64°; N1 on C2 equatorial; C10 on C5 equatorial; C7 on C6 equatorial; C4 on C5 equatorial; S22 on C6 equatorial; C11 on C10 equatorial | 0.034
4: H23-N1-C2-C3 -51°; C9-C10-C11-O12 114°; C10-C11-N13-C14 173°; C11-N13-C14-C15 -76°; N1 on C2 equatorial; C10 on C5 equatorial; C7 on C6 equatorial; C4 on C5 equatorial; S22 on C6 equatorial; C11 on C10 equatorial | 0.077
5: H23-N1-C2-C3 -50°; C9-C10-C11-O12 119°; C10-C11-N13-C14 -176°; C11-N13-C14-C15 63°; N1 on C2 equatorial; C10 on C5 equatorial; C7 on C6 equatorial; C4 on C5 equatorial; S22 on C6 equatorial; C11 on C10 equatorial | 0.085

N#C[C@](O)(CC(=O)O)[N+](=O)[O-]:

1: C2-C3-O4-H12 90°; C2-C3-C5-C6 -173°; C3-C5-C6-O7 18°; C5-C6-O8-H15 -178°; C2-C3-N9-O10 -102°; hydrogen bond O4-H···O10 1.99 Å | 0.000
2: C2-C3-O4-H12 83°; C2-C3-C5-C6 174°; C3-C5-C6-O7 -136°; C5-C6-O8-H15 180°; C2-C3-N9-O10 74°; hydrogen bond O4-H···O11 2.04 Å | 0.048
3: C2-C3-O4-H12 66°; C2-C3-C5-C6 63°; C3-C5-C6-O7 -18°; C5-C6-O8-H15 178°; C2-C3-N9-O10 81° | 0.080
4: C2-C3-O4-H12 52°; C2-C3-C5-C6 -56°; C3-C5-C6-O7 9°; C5-C6-O8-H15 -179°; C2-C3-N9-O10 129° | 0.082
5: C2-C3-O4-H12 -75°; C2-C3-C5-C6 69°; C3-C5-C6-O7 24°; C5-C6-O8-H15 -178°; C2-C3-N9-O10 109°; hydrogen bond O4-H···O7 1.90 Å | 0.113